## Tautomeric equilibria, calculated (isolated molecules, 298.15 K, from a machine-learned potential, ±0.018 eV)

tautomer A: tautomer B, ΔH (A to B) (eV), ΔG (A to B) (eV)
COCCC=C[N+](=O)[O-]: COCCC=C=[N+]([O-])O, 1.662, 1.629
C=NC(=O)CC(F)(F)F: C=NC(O)=CC(F)(F)F, 0.472, 0.502
NCOC(=O)CC1CC1: NCOC(O)=CC1CC1, 1.096, 1.108
CP(C)NCC(=O)O: CP(C)NC=C(O)O, 0.898, 0.901
C=CN(C)CC(=O)OC: C=CN(C)C=C(O)OC, 0.987, 0.996